Computed proton affinities of CN(C)c1ccc(C2CC2)s1 (gas phase, 298.15 K, ±0.5 kcal/mol)

ion formed: atom, proton affinity (kcal/mol)
- C[NH+](C)c1ccc(C2CC2)s1: N, 222.5